Computed conformers (gas phase, atoms numbered as in the SMILES, hydrogens last, ±0.1 kcal/mol)

O=C(Oc1ccccc1)[C@@](Cl)(COC(F)(F)F)c1nnco1:

conformer: shape | energy above the lowest (kcal/mol)
- 1: O1-C2-O3-C4 1°; C2-O3-C4-C5 -65°; O1-C2-C10-Cl11 119°; C2-C10-C12-O13 50°; C10-C12-O13-C14 -164° | 0.00
- 2: O1-C2-O3-C4 3°; C2-O3-C4-C5 -112°; O1-C2-C10-Cl11 172°; C2-C10-C12-O13 -57°; C10-C12-O13-C14 -179° | 0.26
- 3: O1-C2-O3-C4 0°; C2-O3-C4-C5 -92°; O1-C2-C10-Cl11 -101°; C2-C10-C12-O13 -178°; C10-C12-O13-C14 -178° | 0.55
- 4: O1-C2-O3-C4 -7°; C2-O3-C4-C5 90°; O1-C2-C10-Cl11 -116°; C2-C10-C12-O13 74°; C10-C12-O13-C14 -178° | 1.02

O=C(Oc1ccccc1)C(F)(F)[C@@H](COc1c[nH]cn1)NO:

- 1: O1-C2-O3-C4 5°; C2-O3-C4-C5 79°; O1-C2-C10-F11 132°; C2-C10-C13-C14 -68°; C10-C13-C14-O15 -174° | 0.00
- 2: O1-C2-O3-C4 3°; C2-O3-C4-C5 -130°; O1-C2-C10-F11 14°; C2-C10-C13-C14 70°; C10-C13-C14-O15 -163° | 0.49
- 3: O1-C2-O3-C4 0°; C2-O3-C4-C5 -111°; O1-C2-C10-F11 6°; C2-C10-C13-C14 61°; C10-C13-C14-O15 -77° | 1.15
- 4: O1-C2-O3-C4 13°; C2-O3-C4-C5 43°; O1-C2-C10-F11 28°; C2-C10-C13-C14 -70°; C10-C13-C14-O15 75° | 2.15
- 5: O1-C2-O3-C4 -1°; C2-O3-C4-C5 75°; O1-C2-C10-F11 -155°; C2-C10-C13-C14 76°; C10-C13-C14-O15 -155° | 2.63

O=C(Oc1ccccc1)[C@@]1(Cl)CC[C@@H](CO)C1:

- 1: O1-C2-O3-C4 -4°; C2-O3-C4-C5 110°; O1-C2-C10-Cl11 112°; C13-C14-C15-O16 168°; C14-C15-O16-H30 -80°; hydrogen bond O16-H···O1 2.11 Å | 0.00
- 2: O1-C2-O3-C4 -4°; C2-O3-C4-C5 98°; O1-C2-C10-Cl11 107°; C13-C14-C15-O16 56°; C14-C15-O16-H30 178° | 0.05
- 3: O1-C2-O3-C4 4°; C2-O3-C4-C5 -97°; O1-C2-C10-Cl11 -109°; C13-C14-C15-O16 60°; C14-C15-O16-H30 -73° | 0.54
- 4: O1-C2-O3-C4 4°; C2-O3-C4-C5 105°; O1-C2-C10-Cl11 -114°; C13-C14-C15-O16 175°; C14-C15-O16-H30 64° | 0.80
- 5: O1-C2-O3-C4 -6°; C2-O3-C4-C5 120°; O1-C2-C10-Cl11 110°; C13-C14-C15-O16 179°; C14-C15-O16-H30 -180° | 0.83

O=C(Oc1ccccc1)[C@@]12CCC[C@@H]1SC[C@@H]2[N+](=O)[O-]:

- 1: O1-C2-O3-C4 7°; C2-O3-C4-C5 -121°; O1-C2-C10-C11 -16°; C16-C17-N18-O19 13° | 0.00
- 2: O1-C2-O3-C4 6°; C2-O3-C4-C5 71°; O1-C2-C10-C11 -10°; C16-C17-N18-O19 177° | 0.73
- 3: O1-C2-O3-C4 -3°; C2-O3-C4-C5 115°; O1-C2-C10-C11 157°; C16-C17-N18-O19 -152° | 0.94
- 4: O1-C2-O3-C4 -4°; C2-O3-C4-C5 -69°; O1-C2-C10-C11 153°; C16-C17-N18-O19 33° | 0.99
- 5: O1-C2-O3-C4 -4°; C2-O3-C4-C5 -93°; O1-C2-C10-C11 -140°; C16-C17-N18-O19 138° | 2.95

O=C(Oc1ccccc1)[C@@]12CCCC[C@H]1COC2:

- 1: O1-C2-O3-C4 -2°; C2-O3-C4-C5 114°; O1-C2-C10-C11 -123°; C2 on C10 axial; C18 on C10 equatorial; C16 on C15 equatorial | 0.00
- 2: O1-C2-O3-C4 -1°; C2-O3-C4-C5 84°; O1-C2-C10-C11 -125°; C2 on C10 axial; C18 on C10 equatorial; C16 on C15 equatorial | 0.21
- 3: O1-C2-O3-C4 0°; C2-O3-C4-C5 72°; O1-C2-C10-C11 -124°; C2 on C10 axial; C18 on C10 equatorial; C16 on C15 equatorial | 0.24
- 4: O1-C2-O3-C4 3°; C2-O3-C4-C5 110°; O1-C2-C10-C11 39°; C2 on C10 axial; C18 on C10 equatorial; C16 on C15 equatorial | 1.27
- 5: O1-C2-O3-C4 4°; C2-O3-C4-C5 87°; O1-C2-C10-C11 46°; C2 on C10 axial; C18 on C10 equatorial; C16 on C15 equatorial | 1.32

O=C(Oc1ccccc1)[C@@H]1C[C@@H]2CCCN[C@@H]2C1:

- 1: O1-C2-O3-C4 5°; C2-O3-C4-C5 58°; O1-C2-C10-C11 29°; C11 on C12 axial; C18 on C17 equatorial; hydrogen bond N16-H···O1 2.28 Å | 0.00
- 2: O1-C2-O3-C4 0°; C2-O3-C4-C5 -121°; O1-C2-C10-C11 -117°; C11 on C12 axial; C18 on C17 equatorial | 0.87
- 3: O1-C2-O3-C4 -4°; C2-O3-C4-C5 126°; O1-C2-C10-C11 103°; C11 on C12 equatorial; C18 on C17 axial | 1.73
- 4: O1-C2-O3-C4 -1°; C2-O3-C4-C5 71°; O1-C2-C10-C11 98°; C11 on C12 equatorial; C18 on C17 axial | 1.78
- 5: O1-C2-O3-C4 4°; C2-O3-C4-C5 -123°; O1-C2-C10-C11 14°; C11 on C12 equatorial; C18 on C17 axial | 1.90